## Conformers (computed, gas phase, atoms numbered as in the SMILES, hydrogens last, ±0.1 kcal/mol)

### O/N=C/C=C/CCl

conformer: shape, relative energy (kcal/mol)
- 1: H8-O1-N2-C3 -180°; N2-C3-C4-C5 179°; C4-C5-C6-Cl7 -119°, 0.00
- 2: H8-O1-N2-C3 180°; N2-C3-C4-C5 180°; C4-C5-C6-Cl7 -1°, 0.68
- 3: H8-O1-N2-C3 178°; N2-C3-C4-C5 -17°; C4-C5-C6-Cl7 117°, 3.12

### O/N=C/C=C\CCl

- 1: H8-O1-N2-C3 -180°; N2-C3-C4-C5 178°; C4-C5-C6-Cl7 112°, 0.00
- 2: H8-O1-N2-C3 -177°; N2-C3-C4-C5 26°; C4-C5-C6-Cl7 137°, 1.71
- 3: H8-O1-N2-C3 177°; N2-C3-C4-C5 -19°; C4-C5-C6-Cl7 104°, 2.57

### O=C(O)N(CCO)c1ccc(Cl)cc1

- 1: O1-C2-O3-H15 1°; O1-C2-N4-C5 -5°; C2-N4-C5-C6 -86°; N4-C5-C6-O7 50°; C5-C6-O7-H20 36°; hydrogen bond O7-H···O1 2.17 Å, 0.00
- 2: O1-C2-O3-H15 -1°; O1-C2-N4-C5 1°; C2-N4-C5-C6 71°; N4-C5-C6-O7 67°; C5-C6-O7-H20 -165°, 1.17
- 3: O1-C2-O3-H15 2°; O1-C2-N4-C5 1°; C2-N4-C5-C6 -69°; N4-C5-C6-O7 91°; C5-C6-O7-H20 -44°; hydrogen bond O7-H···O1 1.90 Å, 1.17
- 4: O1-C2-O3-H15 -1°; O1-C2-N4-C5 2°; C2-N4-C5-C6 75°; N4-C5-C6-O7 -178°; C5-C6-O7-H20 75°, 2.74
- 5: O1-C2-O3-H15 -1°; O1-C2-N4-C5 -176°; C2-N4-C5-C6 78°; N4-C5-C6-O7 173°; C5-C6-O7-H20 171°, 3.27

### CC(=O)CO[SiH2]C(C)C

- 1: C1-C2-C4-O5 176°; C2-C4-O5-Si6 55°; C4-O5-Si6-C7 -110°; O5-Si6-C7-C8 -169°, 0.00
- 2: C1-C2-C4-O5 176°; C2-C4-O5-Si6 42°; C4-O5-Si6-C7 146°; O5-Si6-C7-C8 61°, 0.30
- 3: C1-C2-C4-O5 3°; C2-C4-O5-Si6 -175°; C4-O5-Si6-C7 180°; O5-Si6-C7-C8 64°, 0.50
- 4: C1-C2-C4-O5 177°; C2-C4-O5-Si6 70°; C4-O5-Si6-C7 -139°; O5-Si6-C7-C8 -175°, 0.90
- 5: C1-C2-C4-O5 178°; C2-C4-O5-Si6 69°; C4-O5-Si6-C7 -138°; O5-Si6-C7-C8 67°, 0.94